## Isomers (computed, isolated molecules, 298.15 K)

### C8H11BO4 (±0.6 kcal/mol)

isomer: enthalpy above the lowest of these (kcal/mol)
COc1ccc(COB(O)O)cc1: 0.0
OB(O)C[C@@H](O)Oc1ccccc1: 14.6
CC(=O)O[C@H]1C=C[C@@H](B(O)O)C=C1: 22.7
COC(=O)/C=C/C=C/C=C/B(O)O: 37.7

### C3H3ClN2O3S (±0.5 kcal/mol)

CS(=O)(=O)c1nc(Cl)no1: 0.0
CS(=O)(=O)c1nnoc1Cl: 11.5
CS(=O)(=O)c1onnc1Cl: 14.6

### C12H15FO2 (±0.7 kcal/mol)

CCCC(=O)C[C@@H](O)c1ccc(F)cc1: 0.0
COC(=O)c1cccc(F)c1C(C)(C)C: 0.7
O=C(CCF)C[C@@H](O)Cc1ccccc1: 2.1
C=C(C)[C@@](O)(Cc1ccc(F)cc1)OC: 16.9
C#CCOC(=O)[C@@]12CCC[C@@H]1CC[C@@H]2F: 33.0

### C14H17NO3 (±0.3 kcal/mol)

COc1ccc([C@@H]2CC[C@@H](NC(C)=O)C2=O)cc1: 0.0
COc1ccc([C@@H]2CC[C@H](NC(C)=O)C2=O)cc1: 0.7

### C11H15N3O (±0.7 kcal/mol)

O=C(NC1CCCCC1)c1ccncn1: 0.0
O=C(Nc1cccnc1)NC1CCCC1: 4.6
c1ccc(/N=N/[C@@H]2CCCCCO2)nc1: 57.2
c1nnnc2c1O[C@@H]1CCCCCC[C@@H]21: 65.1

### C11H14O2 (±0.2 kcal/mol)

CO[C@@H]1C[C@H](c2ccccc2)CO1: 0.0
CO[C@@H]1C[C@@H](c2ccccc2)CO1: 0.5